Conformers (calculated, isolated molecules, atoms numbered as in the SMILES, hydrogens last, from a machine-learned potential, ±0.4 kJ/mol):

**CC(=O)/C=C(/O)C#N**

| conformer | shape | energy above the lowest (kJ/mol) |
| --- | --- | --- |
| 1 | C1-C2-C4-C5 180°; C4-C5-O6-H13 -180° | 0.00 |
| 2 | C1-C2-C4-C5 -1°; C4-C5-O6-H13 0° | 1.10 |
| 3 | C1-C2-C4-C5 -178°; C4-C5-O6-H13 0° | 6.72 |

**CC(=O)/C=C(\O)C(C)=O**

| conformer | shape | energy above the lowest (kJ/mol) |
| --- | --- | --- |
| 1 | C1-C2-C4-C5 180°; C4-C5-O6-H14 0°; C4-C5-C7-C8 178°; hydrogen bond O6-H···O3 1.67 Å | 0.00 |
| 2 | C1-C2-C4-C5 -180°; C4-C5-O6-H14 0°; C4-C5-C7-C8 1°; hydrogen bond O6-H···O3 1.68 Å | 13.73 |
| 3 | C1-C2-C4-C5 0°; C4-C5-O6-H14 180°; C4-C5-C7-C8 0°; hydrogen bond O6-H···O9 1.93 Å | 17.97 |